Computed reaction energies (gas phase, 298.15 K, from a machine-learned potential, ±0.03 eV):

| reaction | ΔH (eV) |
| --- | --- |
| N#CC1C(=O)NC(=O)C1c1ccccc1 + O[N+](=O)[O-] (nitric acid) = N#CC1C(=O)NC(=O)C1c1ccccc1[N+](=O)[O-] + O (water) | -1.277 |
| N#CC1C(=O)NC(=O)C1c1ccccc1 + C (methane) = C#N (hydrogen cyanide) + CC1C(=O)NC(=O)C1c1ccccc1 | 0.105 |
| N#CCC1C(=O)NC(=O)C1O = N#CCC1C(=O)NC(=O)C1=O + [H][H] (hydrogen) | 1.072 |
| N#CCC1C(=O)NC(=O)C1O + C (methane) = C#N (hydrogen cyanide) + CCC1C(=O)NC(=O)C1O | 0.338 |
| N#CCC1C(=O)NC(=O)C1S + C (methane) = C#N (hydrogen cyanide) + CCC1C(=O)NC(=O)C1S | 0.314 |
| N#CCC1C(=O)NC(=O)C1S + ClCl (chlorine) = N#CCC1(Cl)C(=O)NC(=O)C1S + Cl (hydrogen chloride) | -1.053 |
| N#Cc1ccc(C2C(=O)NC(=O)C2Br)cc1 + C (methane) = C#N (hydrogen cyanide) + Cc1ccc(C2C(=O)NC(=O)C2Br)cc1 | 0.350 |
| N#Cc1ccc(C2C(=O)NC(=O)C2Br)cc1 + O[N+](=O)[O-] (nitric acid) = N#Cc1ccc(C2C(=O)NC(=O)C2Br)cc1[N+](=O)[O-] + O (water) | -0.982 |
| N#Cc1ccc(C2C(=O)NC(=O)C2CO)cc1 + O[N+](=O)[O-] (nitric acid) = N#Cc1ccc(C2C(=O)NC(=O)C2CO)c([N+](=O)[O-])c1 + O (water) | -1.150 |
| N#Cc1ccc(C2C(=O)NC(=O)C2CO)cc1 + ClCl (chlorine) = N#Cc1ccc(C2C(=O)NC(=O)C2CO)c(Cl)c1 + Cl (hydrogen chloride) | -1.249 |
| NC(=O)C1C(=O)NC(=O)C1[SiH3] + ClCl (chlorine) = NC(=O)C1(Cl)C(=O)NC(=O)C1[SiH3] + Cl (hydrogen chloride) | -1.028 |
| NC(=O)C1C(=O)NC(=O)C1[SiH3] + C (methane) = CC1C(=O)NC(=O)C1[SiH3] + NC=O (formamide) | 0.428 |
| NC(=O)C1C(=O)NC(=O)C1c1ccccc1 + O[N+](=O)[O-] (nitric acid) = NC(=O)C1C(=O)NC(=O)C1c1cccc([N+](=O)[O-])c1 + O (water) | -1.308 |
| NC(=O)C1C(=O)NC(=O)C1c1ccccc1 + C (methane) = CC1C(=O)NC(=O)C1c1ccccc1 + NC=O (formamide) | 0.430 |
| NC(=O)C1CC(=O)NC1=O + ClCl (chlorine) = NC(=O)C1C(=O)NC(=O)C1Cl + Cl (hydrogen chloride) | -1.035 |
| NC(=O)C1CC(=O)NC1=O + ClCl (chlorine) = NC(=O)C1(Cl)CC(=O)NC1=O + Cl (hydrogen chloride) | -1.019 |
| NCC1C(=O)NC(=O)C1CCO + ClCl (chlorine) = NCC1C(=O)NC(=O)C1(Cl)CCO + Cl (hydrogen chloride) | -1.093 |
| NCC1C(=O)NC(=O)C1CCO = NCC1C(=O)NC(=O)C1CC=O + [H][H] (hydrogen) | 0.754 |
| NCC1C(=O)NC(=O)C1c1ccccc1 + ClCl (chlorine) = NCC1C(=O)NC(=O)C1c1cccc(Cl)c1 + Cl (hydrogen chloride) | -1.271 |
| NCC1C(=O)NC(=O)C1c1ccccc1 + C (methane) = CC1C(=O)NC(=O)C1c1ccccc1 + CN (methylamine) | 0.285 |
| NCC1CC(=O)NC1=O + ClCl (chlorine) = NCC1(Cl)CC(=O)NC1=O + Cl (hydrogen chloride) | -1.225 |
| NCC1CC(=O)NC1=O + C (methane) = CC1CC(=O)NC1=O + CN (methylamine) | 0.270 |
| Nc1ccc(C2C(=O)NC(=O)C2C(F)F)cc1 + ClCl (chlorine) = Nc1ccc(C2C(=O)NC(=O)C2C(F)(F)Cl)cc1 + Cl (hydrogen chloride) | -1.208 |
| Nc1ccc(C2C(=O)NC(=O)C2C(F)F)cc1 + ClCl (chlorine) = Nc1ccc(C2C(=O)NC(=O)C2C(F)F)cc1Cl + Cl (hydrogen chloride) | -1.309 |